Isomers, calculated (isolated molecules, 298.15 K):

**C12H12N2O2 (±0.3 kcal/mol)**

isomer	enthalpy above the lowest of these (kcal/mol)
C/N=C(/Cc1ccc(C#N)cc1)C(=O)OC	0.0
C/N=C(\Cc1ccc(C#N)cc1)C(=O)OC	0.5

**C7H10FNO (±0.2 kcal/mol)**

isomer	enthalpy above the lowest of these (kcal/mol)
NC(=O)[C@@H]1C=CCC[C@H]1F	0.0
NC(=O)[C@@H]1C=CCC[C@@H]1F	1.0

**C14H20BrFN2O5 (±0.3 kcal/mol)**

isomer	enthalpy above the lowest of these (kcal/mol)
N#COC(=O)N1CCCCC[C@@]1(F)OC[C@H]1OC[C@@H](O)C[C@@H]1Br	0.0
N#COC(=O)N1CCCCC[C@@]1(F)OC[C@@H]1OC[C@H](O)C[C@@H]1Br	0.8
N#COC(=O)N1CCCCC[C@@]1(F)OC[C@@H]1OC[C@H](O)C[C@H]1Br	0.9
N#COC(=O)N1CCCCC[C@@]1(F)OC[C@@H]1OC[C@@H](O)C[C@H]1Br	1.9

**C10H10O (±0.5 kcal/mol)**

isomer	enthalpy above the lowest of these (kcal/mol)
C=Cc1ccc(C(C)=O)cc1	0.0
C=Cc1ccccc1C(C)=O	3.8
C=CCc1ccc(C=O)cc1	7.8
c1ccc2c(c1)O[C@@H]1CC[C@H]21	11.0
O=Cc1cccc(C2CC2)c1	13.2
O=Cc1ccccc1C1CC1	15.5
C#CCc1ccc(O)cc1C	28.4
C=Cc1cccc([C@@H]2CO2)c1	30.2
C#CCc1ccc(CO)cc1	35.7
C#CCc1cccc(CO)c1	35.8
C#CCc1cccc(OC)c1	41.0
C#Cc1cccc(COC)c1	42.6

**C6H10O3 (±0.19 kcal/mol)**

isomer	enthalpy above the lowest of these (kcal/mol)
CCC/C=C/C(=O)OO	0.0
CCC/C=C\C(=O)OO	1.8

**C10H13N3O2 (±0.2 kcal/mol)**

isomer	enthalpy above the lowest of these (kcal/mol)
CNc1cc(C(C)=O)nc(C)c1/C=N/O	0.0
CNc1cc(C(C)=O)nc(C)c1/C=N\O	4.5

**C6H8BrNO (±0.19 kcal/mol)**

isomer	enthalpy above the lowest of these (kcal/mol)
NC(=O)/C(=C/Br)C1CC1	0.0
NC(=O)/C(=C\Br)C1CC1	2.1

**C12H24N4Si (±0.3 kcal/mol)**

isomer	enthalpy above the lowest of these (kcal/mol)
C[Si](C)(C)[C@@H]1CCC[C@H]1CCCc1nnn[nH]1	0.0
C[Si](C)(C)[C@@H]1CCC[C@@H]1CCCc1nnn[nH]1	3.0